Reaction enthalpies from bond strengths, computed (gas phase, 298.15 K, bond dissociation enthalpies in kJ/mol, ±2 kJ/mol)

NCc1cccc(CCF)c1 + F → NCF + FCCc1ccccc1; broken C-C in NCc1cccc(CCF)c1 398.2, F-H in F 570.3; formed C-F in NCF 475.2, C-H in FCCc1ccccc1 471.4; ΔH 968.5 - 946.6 = 21.9 kJ/mol